Enthalpies of isomers of C11H12O2 (computed, gas phase, 298.15 K, ±0.2 kcal/mol)

{"isomer": "O=CCO/C=C/Cc1ccccc1", "delta_h_relative_to_the_lowest_isomer_listed_kcal_per_mol": 0.0}
{"isomer": "O=CCO/C=C\\Cc1ccccc1", "delta_h_relative_to_the_lowest_isomer_listed_kcal_per_mol": 1.1}